Calculated bonds broken and formed (isolated molecules, 298.15 K, bond dissociation enthalpies in kJ/mol, machine-learned potential, ±2 kJ/mol)

Oc1ccnc(Br)c1 + ClCl (chlorine) → Cl (hydrogen chloride) + Oc1cc(Br)ncc1Cl; broken H-C in Oc1ccnc(Br)c1 481, Cl-Cl in ClCl (chlorine) 242; formed H-Cl in Cl (hydrogen chloride) 431, C-Cl in Oc1cc(Br)ncc1Cl 413; ΔH 723 - 844 = -121 kJ/mol